Computed positions (Å), a relaxed molecule. Atoms in the order of the SMILES, hydrogens last

COC(=O)C1=C[C@H]1[C@H]1CO1

Double bonds: C3=O4, C5=C6

atom	x (Å)	y (Å)	z (Å)
C1	-3.709	-0.111	-0.080
O2	-2.446	-0.383	0.540
C3	-1.416	0.273	-0.010
O4	-1.507	1.027	-0.945
C5	-0.160	-0.047	0.669
C6	0.490	-0.690	1.589
C7	1.313	0.212	0.701
C8	2.198	-0.373	-0.344
C9	3.116	0.461	-1.113
O10	3.599	-0.371	-0.053
H11	-4.431	-0.711	0.461
H12	-3.947	0.946	0.000
H13	-3.681	-0.393	-1.129
H14	0.500	-1.377	2.414
H15	1.678	1.151	1.110
H16	1.838	-1.294	-0.793
H17	3.414	0.157	-2.108
H18	3.152	1.524	-0.910